**Tautomers (calculated, isolated molecules, 298.15 K, ±2 kJ/mol)**

tautomer A: tautomer B; ΔH (A to B) (kJ/mol); ΔG (A to B) (kJ/mol)
COC(O)=C1CCCCC1Br: COC(=O)C1CCCCC1Br; -109.3; -107.1
CC(C)(C)COC(O)=C(N)c1ccccc1: CC(C)(C)COC(=O)C(N)c1ccccc1; -83.8; -83.9
CC(C)(C)COC(O)C(=N)c1ccccc1: CC(C)(C)COC(=O)C(N)c1ccccc1; -74.2; -75.0
CC(O)=CNS(=O)(=O)c1cccc(C(=N)O)c1: CC(=O)CNS(=O)(=O)c1cccc(C(N)=O)c1; -79.7; -80.7
C=C(O)CNS(=O)(=O)c1cccc(C(=N)O)c1: CC(=O)CNS(=O)(=O)c1cccc(C(N)=O)c1; -103.5; -104.4
CC(=O)CNS(=O)(=O)c1cccc(C(=N)O)c1: CC(=O)CNS(=O)(=O)c1cccc(C(N)=O)c1; -54.9; -50.8
C=C(O)CNS(=O)(=O)c1cccc(C(N)=O)c1: CC(=O)CNS(=O)(=O)c1cccc(C(N)=O)c1; -39.4; -44.2
Cc1ccc(CNC(O)C=N)cc1: Cc1ccc(CNC(=O)CN)cc1; -97.9; -98.5
Cc1ccc(CN=C(O)CN)cc1: Cc1ccc(CNC(=O)CN)cc1; -59.1; -60.2
Cc1ccc(CNC(O)=CN)cc1: Cc1ccc(CNC(=O)CN)cc1; -92.2; -93.3
CP(C)C=C(O)ON=CC(F)(F)F: CP(C)CC(=O)ON=CC(F)(F)F; -75.4; -74.6
C=C(O)ON1CCN([N+](=O)[O-])CC1: CC(=O)ON1CCN([N+](=O)[O-])CC1; -95.9; -98.9
CC1=Cc2cccc(=CO)c2=N1: Cc1cc2cccc(C=O)c2[nH]1; -92.8; -94.5
CC1=CC2=CC=CC(C=O)C2=N1: Cc1cc2cccc(C=O)c2[nH]1; -178.8; -174.6